# Calculated conformers (gas phase, atoms numbered as in the SMILES, hydrogens last, machine-learned potential, ±0.004 eV)

## Cc1ccc2nn(/C=N\O)nc2c1

conformer: shape | energy above the lowest (eV)
- 1: N6-N7-C8-N9 -179°; C8-N9-O10-H20 0°; hydrogen bond O10-H···N11 1.79 Å | 0.000
- 2: N6-N7-C8-N9 1°; C8-N9-O10-H20 -1°; hydrogen bond O10-H···N6 1.79 Å | 0.004
- 3: N6-N7-C8-N9 2°; C8-N9-O10-H20 180° | 0.155
- 4: N6-N7-C8-N9 -177°; C8-N9-O10-H20 179° | 0.156

## CS(=O)(=O)C(=O)n1ncc(CCS[C@@H]2CCCCOC2)c1C(N)=O

- 1: C1-S2-C5-O6 134°; S2-C5-N7-N8 -12°; C9-C10-C11-C12 93°; C10-C11-C12-S13 -61°; C11-C12-S13-C14 116°; hydrogen bond N23-H···O6 1.86 Å | 0.000
- 2: C1-S2-C5-O6 2°; S2-C5-N7-N8 -3°; C9-C10-C11-C12 95°; C10-C11-C12-S13 -176°; C11-C12-S13-C14 172°; hydrogen bond N23-H···O6 1.82 Å | 0.098
- 3: C1-S2-C5-O6 0°; S2-C5-N7-N8 1°; C9-C10-C11-C12 -28°; C10-C11-C12-S13 -56°; C11-C12-S13-C14 -61°; hydrogen bond N23-H···O6 1.79 Å | 0.105
- 4: C1-S2-C5-O6 1°; S2-C5-N7-N8 -2°; C9-C10-C11-C12 -9°; C10-C11-C12-S13 -68°; C11-C12-S13-C14 -176°; hydrogen bond N23-H···O6 1.82 Å | 0.125
- 5: C1-S2-C5-O6 123°; S2-C5-N7-N8 14°; C9-C10-C11-C12 -93°; C10-C11-C12-S13 61°; C11-C12-S13-C14 66°; hydrogen bond N23-H···O6 1.81 Å | 0.185

## CCC/C=C/CCC

- 1: C1-C2-C3-C4 -64°; C2-C3-C4-C5 121°; C4-C5-C6-C7 121°; C5-C6-C7-C8 -65° | 0.000
- 2: C1-C2-C3-C4 179°; C2-C3-C4-C5 117°; C4-C5-C6-C7 117°; C5-C6-C7-C8 179° | 0.003
- 3: C1-C2-C3-C4 -65°; C2-C3-C4-C5 118°; C4-C5-C6-C7 117°; C5-C6-C7-C8 178° | 0.003
- 4: C1-C2-C3-C4 179°; C2-C3-C4-C5 117°; C4-C5-C6-C7 -119°; C5-C6-C7-C8 65° | 0.006
- 5: C1-C2-C3-C4 65°; C2-C3-C4-C5 -118°; C4-C5-C6-C7 118°; C5-C6-C7-C8 -65° | 0.008